Electron affinities of radicals (calculated, isolated molecules, 298.15 K, from a machine-learned potential, ±0.02 eV):

{"radical": "[NH]c1ccc(Cl)nc1", "anion": "[NH-]c1ccc(Cl)nc1", "electron_affinity_ev": 2.141}
{"radical": "COC(=O)c1ccc2c(c1)[N]C(C(C)C)=N2", "anion": "COC(=O)c1ccc2nc(C(C)C)[n-]c2c1", "electron_affinity_ev": 3.430}